Relaxed molecules: calculated positions (Å); atoms in no particular order

| atom | x (Å) | y (Å) | z (Å) |
| --- | --- | --- | --- |
| C1 | -1.492 | -0.507 | -0.973 |
| C2 | -2.361 | -0.765 | 0.229 |
| H3 | 2.006 | 1.966 | 0.625 |
| C4 | -1.882 | -1.132 | 1.416 |
| O5 | 1.574 | -0.722 | 1.931 |
| H6 | -2.548 | -1.291 | 2.252 |
| H7 | 3.044 | -0.197 | -0.785 |
| C8 | 1.943 | -0.147 | 0.923 |
| N9 | -0.383 | 1.696 | -1.223 |
| C10 | 0.881 | 1.168 | -0.978 |
| H11 | -0.823 | -1.278 | 1.587 |
| O12 | 1.628 | 0.834 | -1.874 |
| H13 | 0.433 | 1.335 | 1.129 |
| H14 | -0.492 | -0.912 | -0.814 |
| H15 | -2.368 | 1.474 | -1.434 |
| H16 | -1.914 | -0.998 | -1.853 |
| H17 | 3.352 | -1.473 | 0.357 |
| H18 | -3.426 | -0.612 | 0.098 |
| C19 | -1.424 | 0.971 | -1.242 |
| N20 | 2.969 | -0.568 | 0.149 |
| C21 | 1.287 | 1.157 | 0.483 |

Bonds of each atom but hydrogen, with their lengths:
C1: C2 1.505, H14 1.091, H16 1.093, C19 1.504
C2: C1 1.505, C4 1.332, H18 1.084
C4: C2 1.332, H6 1.081, H11 1.083
O5: C8 1.218
C8: O5 1.218, N20 1.352, C21 1.525
N9: C10 1.392, C19 1.269
C10: N9 1.392, O12 1.213, C21 1.516
O12: C10 1.213
C19: C1 1.504, N9 1.269, H15 1.087
N20: H7 1.008, C8 1.352, H17 1.004
C21: H3 1.092, C8 1.525, C10 1.516, H13 1.086

Double bonds: C2=C4, O5=C8, N9=C19, C10=O12

SMILES: C=CC/C=N\C(=O)CC(N)=O

Atoms in the order of the SMILES: C4, C2, C1, C19, N9, C10, O12, C21, C8, N20, O5


| atom | x (Å) | y (Å) | z (Å) |
| --- | --- | --- | --- |
| C1 | 1.867 | -0.448 | 0.536 |
| O2 | 2.774 | -1.341 | -0.045 |
| O3 | 0.399 | -1.133 | -1.189 |
| N4 | -2.500 | 1.279 | 0.117 |
| C5 | -1.503 | 0.483 | -0.280 |
| H6 | -3.382 | 1.277 | -0.354 |
| C7 | 0.560 | -0.424 | -0.212 |
| H8 | -1.707 | -0.139 | -1.151 |
| N9 | -0.371 | 0.461 | 0.336 |
| H10 | 2.267 | 0.570 | 0.544 |
| H11 | -2.367 | 1.863 | 0.922 |
| H12 | 1.654 | -0.718 | 1.574 |
| H13 | 2.306 | -1.728 | -0.796 |

Bonds of each atom but hydrogen, with their lengths:
C1: O2 1.399, C7 1.506, H10 1.094, H12 1.093
O2: C1 1.399, H13 0.966
O3: C7 1.218
N4: C5 1.336, H6 1.000, H11 1.003
C5: N4 1.336, H8 1.090, N9 1.289
C7: C1 1.506, O3 1.218, N9 1.397
N9: C5 1.289, C7 1.397

Double bonds: O3=C7, C5=N9

SMILES: N/C=N/C(=O)CO

Atoms in the order of the SMILES: N4, C5, N9, C7, O3, C1, O2


| atom | x (Å) | y (Å) | z (Å) |
| --- | --- | --- | --- |
| H1 | -1.307 | 1.611 | -2.873 |
| C2 | 0.941 | -0.602 | 0.722 |
| O3 | 1.536 | -1.249 | -0.133 |
| C4 | -0.908 | 0.023 | -0.713 |
| H5 | 2.897 | -0.893 | 3.246 |
| H6 | -0.772 | 0.631 | 1.309 |
| O7 | 1.409 | -0.462 | 1.963 |
| H8 | 3.425 | -0.736 | 1.548 |
| C9 | -1.971 | 1.841 | -2.025 |
| H10 | 2.556 | -2.190 | 2.067 |
| O11 | -0.393 | -0.630 | -1.755 |
| H12 | -2.678 | 1.103 | -0.153 |
| O13 | -2.487 | 2.923 | -1.906 |
| C14 | -0.318 | 0.081 | 0.502 |
| H15 | 0.453 | -1.028 | -1.444 |
| H16 | -2.849 | -0.015 | -1.527 |
| C17 | -2.191 | 0.711 | -1.041 |
| C18 | 2.658 | -1.118 | 2.214 |

Bonds of each atom but hydrogen, with their lengths:
C2: O3 1.226, O7 1.334, C14 1.449
O3: C2 1.226
C4: O11 1.333, C14 1.352, C17 1.492
O7: C2 1.334, C18 1.433
C9: H1 1.101, O13 1.205, C17 1.514
O11: C4 1.333, H15 0.985
O13: C9 1.205
C14: C2 1.449, C4 1.352, H6 1.077
C17: C4 1.492, C9 1.514, H12 1.086, H16 1.094
C18: H5 1.083, O7 1.433, H8 1.085, H10 1.087

Double bonds: C2=O3, C4=C14, C9=O13

SMILES: COC(=O)/C=C(\O)CC=O

Atoms in the order of the SMILES: C18, O7, C2, O3, C14, C4, O11, C17, C9, O13


| atom | x (Å) | y (Å) | z (Å) |
| --- | --- | --- | --- |
| H1 | 1.253 | -1.654 | 2.332 |
| H2 | 0.270 | -2.867 | -3.424 |
| H3 | -0.707 | -2.044 | -4.640 |
| N4 | 1.342 | -0.773 | 1.845 |
| H5 | 1.452 | 0.444 | 3.605 |
| N6 | -0.384 | 0.698 | 0.092 |
| C7 | -0.916 | -1.292 | -2.685 |
| H8 | 2.326 | -0.651 | 1.640 |
| C9 | -1.100 | -0.369 | -1.931 |
| C10 | 0.891 | 1.652 | 1.931 |
| C11 | -1.321 | 0.747 | -1.013 |
| H12 | 1.883 | 1.805 | 1.498 |
| H13 | -1.468 | -3.156 | -3.501 |
| C14 | 0.866 | 0.330 | 2.688 |
| C15 | -0.695 | -2.398 | -3.611 |
| H16 | 0.714 | 2.476 | 2.618 |
| O17 | -0.671 | 2.881 | 0.594 |
| H18 | -1.194 | 1.699 | -1.527 |
| H19 | -0.157 | 0.101 | 2.987 |
| C20 | -0.131 | 1.807 | 0.818 |
| H21 | 0.100 | -0.158 | 0.332 |
| H22 | -2.350 | 0.725 | -0.647 |

Bonds of each atom but hydrogen, with their lengths:
N4: H1 1.011, H8 1.013, C14 1.468
N6: C11 1.450, C20 1.349, H21 1.012
C7: C9 1.206, C15 1.459
C9: C7 1.206, C11 1.462
C10: H12 1.093, C14 1.524, H16 1.087, C20 1.519
C11: N6 1.450, C9 1.462, H18 1.089, H22 1.092
C14: N4 1.468, H5 1.094, C10 1.524, H19 1.090
C15: H2 1.089, H3 1.088, C7 1.459, H13 1.088
O17: C20 1.223
C20: N6 1.349, C10 1.519, O17 1.223

Double bond: O17=C20
Triple bond: C7#C9

SMILES: CC#CCNC(=O)CCN

Atoms in the order of the SMILES: C15, C7, C9, C11, N6, C20, O17, C10, C14, N4